Calculated isomers (isolated molecules, 298.15 K)

C5H12S (±1.2 kJ/mol):

isomer: ΔH relative to the lowest isomer listed (kJ/mol)
- CCC(C)(C)S: 0
- CSC(C)(C)C: 7

C14H13F (±3 kJ/mol):

- CCc1cccc(-c2ccc(F)cc2)c1: 0
- Cc1cccc(Cc2ccc(F)cc2)c1: 8
- F[C@H](Cc1ccccc1)c1ccccc1: 11
- C=C(C)c1ccc2cc(C)cc(F)c2c1: 21
- C#CCC1=CCC[C@H]1c1ccc(F)cc1: 228
- CC#C/C=C\[C@H]1C[C@@H]1c1ccc(F)cc1: 296

C12H17N3O2 (±1.1 kJ/mol):

- CO[C@H]1CC[C@@H](OCc2nnnc3c2CC3)C1: 0
- CO[C@H]1CC[C@H](OCc2nnnc3c2CC3)C1: 0

C7H11NO3 (±0.9 kJ/mol):

- CO[C@H]1C=CCC[C@@H]1[N+](=O)[O-]: 0
- CO[C@H]1C=CCC[C@H]1[N+](=O)[O-]: 4

C7H14N2O2 (±0.9 kJ/mol):

- C[C@H]1[C@@H](C)CCN[C@@H]1[N+](=O)[O-]: 0
- C[C@H]1[C@H](C)CCN[C@H]1[N+](=O)[O-]: 3
- C[C@@H]1[C@@H](C)CCN[C@H]1[N+](=O)[O-]: 5
- C[C@H]1[C@@H](C)CCN[C@H]1[N+](=O)[O-]: 15

C18H33NO3S (±1.4 kJ/mol):

- O=S(=O)(N[C@H]1CCCCCO1)[C@H]1CCCC[C@@H]2CCCCC[C@H]21: 0
- O=S(=O)(N[C@H]1CCCCCO1)[C@H]1CCCC[C@H]2CCCCC[C@H]21: 6
- O=S(=O)(N[C@H]1CCCCCO1)[C@H]1CCCC[C@@H]2CCCCC[C@@H]21: 11
- O=S(=O)(N[C@H]1CCCCCO1)[C@H]1CCCC[C@H]2CCCCC[C@@H]21: 14

C7H11FO (±0.8 kJ/mol):

- O/C(=C\F)CC1CCC1: 0
- O/C(=C/F)CC1CCC1: 16

C13H10F3NO (±1.2 kJ/mol):

- CC#CCC(=O)/N=C/c1ccc(C(F)(F)F)cc1: 0
- CC#CCC(=O)/N=C\c1ccc(C(F)(F)F)cc1: 8